# Conformers, calculated (isolated molecules, atoms numbered as in the SMILES, hydrogens last, from a machine-learned potential, ±0.004 eV)

## S=C(Cc1ccco1)OCOc1ccccc1

conformer,shape,ΔE (eV)
1,S1-C2-C3-C4 -113°; C2-C3-C4-C5 78°; S1-C2-O9-C10 7°; C2-O9-C10-O11 173°; O9-C10-O11-C12 -76°,0.000
2,S1-C2-C3-C4 114°; C2-C3-C4-C5 -77°; S1-C2-O9-C10 -13°; C2-O9-C10-O11 -75°; O9-C10-O11-C12 -69°,0.032
3,S1-C2-C3-C4 -114°; C2-C3-C4-C5 28°; S1-C2-O9-C10 8°; C2-O9-C10-O11 73°; O9-C10-O11-C12 73°,0.050
4,S1-C2-C3-C4 120°; C2-C3-C4-C5 107°; S1-C2-O9-C10 -1°; C2-O9-C10-O11 175°; O9-C10-O11-C12 -77°,0.067
5,S1-C2-C3-C4 106°; C2-C3-C4-C5 95°; S1-C2-O9-C10 -2°; C2-O9-C10-O11 179°; O9-C10-O11-C12 -77°,0.068

## S=C(Cc1cccs1)OCC1CCC1

conformer,shape,ΔE (eV)
1,S1-C2-C3-C4 -116°; C2-C3-C4-C5 84°; S1-C2-O9-C10 2°; C2-O9-C10-C11 173°; O9-C10-C11-C12 -56°,0.000
2,S1-C2-C3-C4 102°; C2-C3-C4-C5 -91°; S1-C2-O9-C10 -2°; C2-O9-C10-C11 179°; O9-C10-C11-C12 53°,0.004
3,S1-C2-C3-C4 -128°; C2-C3-C4-C5 -111°; S1-C2-O9-C10 5°; C2-O9-C10-C11 166°; O9-C10-C11-C12 53°,0.006
4,S1-C2-C3-C4 -107°; C2-C3-C4-C5 -109°; S1-C2-O9-C10 11°; C2-O9-C10-C11 80°; O9-C10-C11-C12 163°,0.007
5,S1-C2-C3-C4 -107°; C2-C3-C4-C5 108°; S1-C2-O9-C10 3°; C2-O9-C10-C11 173°; O9-C10-C11-C12 -173°,0.008

## S=C(Cc1cccs1)OCCc1ccccc1

conformer,shape,ΔE (eV)
1,S1-C2-C3-C4 112°; C2-C3-C4-C5 -52°; S1-C2-O9-C10 -4°; C2-O9-C10-C11 -165°; O9-C10-C11-C12 65°,0.000
2,S1-C2-C3-C4 -114°; C2-C3-C4-C5 86°; S1-C2-O9-C10 1°; C2-O9-C10-C11 178°; O9-C10-C11-C12 64°,0.019
3,S1-C2-C3-C4 118°; C2-C3-C4-C5 -87°; S1-C2-O9-C10 -1°; C2-O9-C10-C11 -178°; O9-C10-C11-C12 -64°,0.019
4,S1-C2-C3-C4 -127°; C2-C3-C4-C5 -98°; S1-C2-O9-C10 -1°; C2-O9-C10-C11 176°; O9-C10-C11-C12 59°,0.033
5,S1-C2-C3-C4 -104°; C2-C3-C4-C5 -86°; S1-C2-O9-C10 4°; C2-O9-C10-C11 173°; O9-C10-C11-C12 -66°,0.034